Enthalpies of isomers of C10H14N2O2, computed (isolated molecules, 298.15 K, ±1 kJ/mol)

| isomer | ΔH relative to the lowest isomer listed (kJ/mol) |
| --- | --- |
| COC/C(Cc1ccc(N)cc1)=N/O | 0 |
| COC/C(Cc1ccc(N)cc1)=N\O | 2 |